Isomers, computed (gas phase, 298.15 K, from a machine-learned potential, ±0.2 kcal/mol):

C5H13NSi:

isomer: relative enthalpy (kcal/mol)
CC(C)[C@H]1C[N@]1[SiH3]: 0.0
CC(C)[C@H]1C[N@@]1[SiH3]: 1.7

C8H13F2NO:

FC(F)[C@H]1C[C@H]2COCN[C@H]2C1: 0.0
FC(F)[C@H]1C[C@@H]2COCN[C@@H]2C1: 0.5
FC(F)[C@H]1C[C@@H]2COCN[C@H]2C1: 2.6
FC(F)[C@H]1C[C@H]2COCN[C@@H]2C1: 2.6

C14H22BrFO3:

CC(C)C[C@H]1OCC[C@H](/C=C/[C@@]2(Br)OCC[C@@H]2F)O1: 2.6
CC(C)C[C@H]1OCC[C@H](/C=C\[C@]2(Br)OCC[C@@H]2F)O1: 0.0
CC(C)C[C@H]1OCC[C@H](/C=C/[C@@]2(Br)OCC[C@H]2F)O1: 0.4
CC(C)C[C@H]1OCC[C@H](/C=C\[C@]2(Br)OCC[C@H]2F)O1: 4.4

C19H28N4O:

O=Cc1cccc(/N=N\[C@H]2CNCC[C@H]2CNC2CCCCC2)c1: 13.3
O=Cc1cccc(/N=N/[C@H]2CNCC[C@@H]2CNC2CCCCC2)c1: 1.5
O=Cc1cccc(/N=N\[C@H]2CNCC[C@@H]2CNC2CCCCC2)c1: 7.9
O=Cc1cccc(/N=N/[C@H]2CNCC[C@H]2CNC2CCCCC2)c1: 0.0

C6H8F3NO2:

CC(=O)N/C(C)=C\OC(F)(F)F: 0.0
CC(=O)N/C(C)=C/OC(F)(F)F: 0.8

C10H17F2N:

FC(F)[C@]12CCCC[C@@H]1CNCC2: 2.0
FC(F)[C@]12CCCC[C@H]1CNCC2: 0.0